## Computed isomers of C13H15N3O7S (gas phase, 298.15 K, machine-learned potential, ±4 kJ/mol)

isomer,ΔH relative to the lowest isomer listed (kJ/mol)
O=C(OCS(=O)(=O)c1ccccc1CC(O)O)c1n[nH]cc1NO,247
Cc1ccc(CO[C@H](OC(=O)[C@H](O)c2ncon2)S(N)(=O)=O)cc1,179
COC(=O)c1cc(C(N)=O)c(N(CC=O)C(C)=O)nc1S(C)(=O)=O,0